## Reaction energies (computed, gas phase, 298.15 K, ±2 to 5 kJ/mol)

reaction	type	heat of reaction (kJ/mol)
CC(=O)N=CN + methane, C -> ethane, CC + NC=NC=O	exchange of groups with methane	41.1
CC(=O)N=CN + chlorine, ClCl -> NC=NC(=O)CCl + hydrogen chloride, Cl	chlorination of a saturated carbon	-104.9
CS(=O)(=O)CNC(=O)c1cccc(S(C)(=O)=O)c1 + methane, C -> CS(=O)(=O)CNC=O + Cc1cccc(S(C)(=O)=O)c1	exchange of groups with methane	32.7
CS(=O)(=O)CNC(=O)c1cccc(S(C)(=O)=O)c1 + nitric acid, O[N+](=O)[O-] -> CS(=O)(=O)CNC(=O)c1ccc([N+](=O)[O-])c(S(C)(=O)=O)c1 + water, O	nitration of the aromatic ring with nitric acid	-90.3
CS(=O)(=O)CNC(=O)c1cccc(S(C)(=O)=O)c1 + water, O -> CS(=O)(=O)CN + CS(=O)(=O)c1cccc(C(=O)O)c1	hydrolysis of the C(=O)-N bond	20.3
CS(=O)(=O)CNC(=O)c1cccc(S(C)(=O)=O)c1 + chlorine, ClCl -> CS(=O)(=O)CNC(=O)c1cc(S(C)(=O)=O)ccc1Cl + hydrogen chloride, Cl	chlorination of the aromatic ring	-109.8
CS(=O)(=O)CNC(=O)c1cccc(S(C)(=O)=O)c1 + chlorine, ClCl -> CS(=O)(=O)c1cccc(C(=O)NC(Cl)S(C)(=O)=O)c1 + hydrogen chloride, Cl	chlorination of a saturated carbon	-103.5
CS(=O)(=O)CNC(=O)c1cccc(S(C)(=O)=O)c1 + chlorine, ClCl -> CS(=O)(=O)CNC(=O)c1ccc(Cl)c(S(C)(=O)=O)c1 + hydrogen chloride, Cl	chlorination of the aromatic ring	-106.5
CS(=O)(=O)CNC(=O)c1cccc(S(C)(=O)=O)c1 + chlorine, ClCl -> CS(=O)(=O)c1cccc(C(=O)NCS(=O)(=O)CCl)c1 + hydrogen chloride, Cl	chlorination of a saturated carbon	-90.1
CS(=O)(=O)CNC(=O)c1cccc(S(C)(=O)=O)c1 + nitric acid, O[N+](=O)[O-] -> CS(=O)(=O)CNC(=O)c1cccc(S(C)(=O)=O)c1[N+](=O)[O-] + water, O	nitration of the aromatic ring with nitric acid	-79.9
O=[N+]([O-])c1ccc(CO)s1 + chlorine, ClCl -> O=[N+]([O-])c1ccc(C(O)Cl)s1 + hydrogen chloride, Cl	chlorination of a saturated carbon	-128.8
O=[N+]([O-])c1ccc(CO)s1 + chlorine, ClCl -> O=[N+]([O-])c1sc(CO)cc1Cl + hydrogen chloride, Cl	chlorination of the aromatic ring	-95.2
O=[N+]([O-])c1ccc(CO)s1 + 3 hydrogen, [H][H] -> Nc1ccc(CO)s1 + 2 water, O	reduction of the nitro group with hydrogen	-458.5
O=[N+]([O-])c1ccc(CO)s1 + nitric acid, O[N+](=O)[O-] -> O=[N+]([O-])c1cc([N+](=O)[O-])c(CO)s1 + water, O	nitration of the aromatic ring with nitric acid	-114.3
O=[N+]([O-])c1ccc(CO)s1 -> O=Cc1ccc([N+](=O)[O-])s1 + hydrogen, [H][H]	loss of hydrogen from the alcohol	64.3
O=[N+]([O-])c1ccc(CO)s1 + methane, C -> methanol, CO + Cc1ccc([N+](=O)[O-])s1	exchange of groups with methane	15.6
O=[N+]([O-])c1ccc(CO)s1 + chlorine, ClCl -> O=[N+]([O-])c1cc(Cl)c(CO)s1 + hydrogen chloride, Cl	chlorination of the aromatic ring	-108.8
O=[N+]([O-])c1ccc(CO)s1 + nitric acid, O[N+](=O)[O-] -> O=[N+]([O-])c1cc(CO)sc1[N+](=O)[O-] + water, O	nitration of the aromatic ring with nitric acid	-73.9
NCc1cncc(C(F)(F)F)c1 + chlorine, ClCl -> NCc1cnc(Cl)c(C(F)(F)F)c1 + hydrogen chloride, Cl	chlorination of the aromatic ring	-116.5
NCc1cncc(C(F)(F)F)c1 + nitric acid, O[N+](=O)[O-] -> NCc1cncc(C(F)(F)F)c1[N+](=O)[O-] + water, O	nitration of the aromatic ring with nitric acid	-86.8
NCc1cncc(C(F)(F)F)c1 + methane, C -> Cc1cncc(CN)c1 + fluoroform, FC(F)F	exchange of groups with methane	17.8
NCc1cncc(C(F)(F)F)c1 + methane, C -> methylamine, CN + Cc1cncc(C(F)(F)F)c1	exchange of groups with methane	17.5
NCc1cncc(C(F)(F)F)c1 + chlorine, ClCl -> NCc1cncc(C(F)(F)F)c1Cl + hydrogen chloride, Cl	chlorination of the aromatic ring	-110.9
NCc1cncc(C(F)(F)F)c1 + chlorine, ClCl -> NC(Cl)c1cncc(C(F)(F)F)c1 + hydrogen chloride, Cl	chlorination of a saturated carbon	-137.4
NCc1cncc(C(F)(F)F)c1 + nitric acid, O[N+](=O)[O-] -> NCc1cnc([N+](=O)[O-])c(C(F)(F)F)c1 + water, O	nitration of the aromatic ring with nitric acid	-94.0
CCCOC1(C)OC1(C)NS(=O)(=O)c1ccccc1 + chlorine, ClCl -> CCCOC1(C)OC1(C)NS(=O)(=O)c1cccc(Cl)c1 + hydrogen chloride, Cl	chlorination of the aromatic ring	-105.2
CCCOC1(C)OC1(C)NS(=O)(=O)c1ccccc1 + chlorine, ClCl -> CCCOC1(C)OC1(C)NS(=O)(=O)c1ccc(Cl)cc1 + hydrogen chloride, Cl	chlorination of the aromatic ring	-121.9
CCCOC1(C)OC1(C)NS(=O)(=O)c1ccccc1 + chlorine, ClCl -> CC(Cl)COC1(C)OC1(C)NS(=O)(=O)c1ccccc1 + hydrogen chloride, Cl	chlorination of a saturated carbon	-128.7
CCCOC1(C)OC1(C)NS(=O)(=O)c1ccccc1 + water, O -> CCCOC(C)(O)C(C)(O)NS(=O)(=O)c1ccccc1	opening of the epoxide with water	-95.7
CCCOC1(C)OC1(C)NS(=O)(=O)c1ccccc1 + methane, C -> propane, CCC + COC1(C)OC1(C)NS(=O)(=O)c1ccccc1	exchange of groups with methane	27.9
CCCOC1(C)OC1(C)NS(=O)(=O)c1ccccc1 + chlorine, ClCl -> CCCOC1(C)OC1(CCl)NS(=O)(=O)c1ccccc1 + hydrogen chloride, Cl	chlorination of a saturated carbon	-100.2
CCCOC1(C)OC1(C)NS(=O)(=O)c1ccccc1 + nitric acid, O[N+](=O)[O-] -> CCCOC1(C)OC1(C)NS(=O)(=O)c1ccc([N+](=O)[O-])cc1 + water, O	nitration of the aromatic ring with nitric acid	-116.7
CCCOC1(C)OC1(C)NS(=O)(=O)c1ccccc1 + nitric acid, O[N+](=O)[O-] -> CCCOC1(C)OC1(C)NS(=O)(=O)c1ccccc1[N+](=O)[O-] + water, O	nitration of the aromatic ring with nitric acid	-95.7
CC(=O)c1nc(C=O)cc(S(C)(=O)=O)n1 + methylamine, CN -> CN=C(C)c1nc(C=O)cc(S(C)(=O)=O)n1 + water, O	imine formation with methylamine	-11.1
CC(=O)c1nc(C=O)cc(S(C)(=O)=O)n1 + methanol, CO -> COC(C)(O)c1nc(C=O)cc(S(C)(=O)=O)n1	addition of methanol to the carbonyl group	-50.7
CC(=O)c1nc(C=O)cc(S(C)(=O)=O)n1 + chlorine, ClCl -> CS(=O)(=O)c1cc(C=O)nc(C(=O)CCl)n1 + hydrogen chloride, Cl	chlorination of a saturated carbon	-100.1
CC(=O)c1nc(C=O)cc(S(C)(=O)=O)n1 + methane, C -> ethane, CC + CS(=O)(=O)c1cc(C=O)nc(C=O)n1	exchange of groups with methane	43.1
CC(=O)c1nc(C=O)cc(S(C)(=O)=O)n1 + hydrogen, [H][H] -> CC(=O)c1nc(CO)cc(S(C)(=O)=O)n1	hydrogenation of the C=O bond	-86.6
CC(=O)c1nc(C=O)cc(S(C)(=O)=O)n1 + hydrogen, [H][H] -> CC(O)c1nc(C=O)cc(S(C)(=O)=O)n1	hydrogenation of the C=O bond	-80.3
CC(=O)c1nc(C=O)cc(S(C)(=O)=O)n1 + hydrogen cyanide, C#N -> CC(=O)c1nc(C(O)C#N)cc(S(C)(=O)=O)n1	addition of hydrogen cyanide to the carbonyl group	-53.3
CC(=O)c1nc(C=O)cc(S(C)(=O)=O)n1 + water, O -> CC(=O)c1nc(C(O)O)cc(S(C)(=O)=O)n1	hydration of the carbonyl group	-34.9